# Computed electron affinities of radicals (isolated molecules, 298.15 K, ±0.02 eV)

| radical | anion | electron affinity (eV) |
| --- | --- | --- |
| C=Cc1cc(C[NH])no1 | C=Cc1cc(C[NH-])no1 | 1.248 |
| [CH2]C(=O)OCC=NCF | [CH2-]C(=O)OCC=NCF | 2.013 |